## Geometry (computed, isolated molecules, Å, at the energy minimum)

### CC(C)(C)C(C)(C)CC(F)(F)F, C9H17F3

29
C9H17F3
H -0.1849 2.2942 -0.6135
C -0.1929 -0.4515 -0.1605
H -0.1426 2.8331 1.0593
H 1.7377 -0.5905 -1.1385
C -1.6684 -0.4331 -0.5750
H -0.3918 1.2588 2.8859
C 0.1010 -1.8200 0.4664
H 1.1083 -1.8690 0.8802
C 1.6159 0.9018 1.0656
F -0.6942 -0.4011 -3.2771
H 0.0072 -2.6076 -0.2769
C -0.4916 0.3841 2.2422
H -0.6045 -2.0376 1.2662
H 2.0946 1.3242 0.1829
H 0.8015 0.7990 -1.6519
F 1.3930 -0.8351 -3.5447
H 0.0247 -0.4420 2.7283
H -1.5518 0.1396 2.1837
C 0.7306 -0.2545 -1.3829
C 0.1083 0.7014 0.8684
H -1.9057 -1.3137 -1.1698
H 2.1237 -0.0288 1.3183
F 0.1211 -2.2537 -2.5471
C -0.4866 2.0340 0.4017
H -2.3093 -0.4528 0.3050
H -1.5748 2.0227 0.4371
H 1.7813 1.5984 1.8881
H -1.9238 0.4436 -1.1653
C 0.3737 -0.9439 -2.6763

Rotational constants (GHz): 1.558, 0.564, 0.551

### CC(=O)c1ccc(N[C@H](Br)S(C)(=O)=O)c(C(N)=O)n1, C10H12BrN3O4S

31
C10H12BrN3O4S
C -2.2822 -0.3920 1.3618
C -0.0729 0.0971 0.9505
O 1.9078 2.2027 -3.1530
H 3.6704 -0.8203 -2.9075
C 1.2626 0.4194 1.5477
C -2.5334 -0.5931 0.0026
H -3.5263 -0.8811 -0.3084
H 4.3862 0.7718 -3.2910
N -1.0752 -0.0641 1.8151
C -1.5094 -0.4296 -0.9039
H -3.9581 -0.5108 4.3960
H -0.1213 0.2381 -3.1409
N 0.8165 0.1831 -1.2848
H -2.2674 -1.0130 4.1238
H 1.6997 0.2982 -0.7902
H -2.7007 0.6773 3.9596
C 0.7947 -0.0843 -2.6500
H 2.1224 0.7689 3.3458
H 0.3964 0.4472 3.3810
C -3.0625 -0.3390 3.8085
O 2.2847 0.5246 0.8686
O 2.0777 0.4246 -4.8775
H -1.6824 -0.6052 -1.9555
O -4.4964 -0.8720 1.9798
C 3.5910 0.2526 -2.7602
C -0.2395 -0.0499 -0.4431
H 3.6092 0.5245 -1.7074
S 2.1037 0.8320 -3.5100
N 1.2573 0.5722 2.8795
C -3.3853 -0.5624 2.3577
Br 0.9327 -2.0174 -3.0943

Rotational constants (GHz): 0.483, 0.152, 0.132